Enthalpies of isomers, calculated (gas phase, 298.15 K)

C8H7NO4 (±0.01 eV)

isomer,enthalpy above the lowest of these (eV)
O=C[C@H](/C=C\[N+](=O)[O-])c1ccco1,0.025
O=C[C@H](/C=C/[N+](=O)[O-])c1ccco1,0.000

C11H22OSi (±0.02 eV)

isomer,enthalpy above the lowest of these (eV)
C=C[C@H](CO)C[C@H](C=C)[Si](C)(C)C,1.108
C=CO[C@H](/C=C/[Si](C)(C)C)C(C)C,1.100
C=C([C@H]1C[C@@H](C)CCO1)[Si](C)(C)C,0.404
CC(C)(C)CC(=O)/C=C/[Si](C)(C)C,0.118
C[Si](C)(C)[C@H]1OC[C@@H]2CCCC[C@@H]21,0.000